Conformers, computed (gas phase, atoms numbered as in the SMILES, hydrogens last, ±0.004 eV)

**FC(F)(F)O/C(=C\c1cccnc1)c1nncc2nc[nH]c12**

conformer: shape, energy above the lowest (eV)
1: F1-C2-O5-C6 176°; C2-O5-C6-C7 94°; C6-C7-C8-C9 18°; O5-C6-C14-N15 166°, 0.000
2: F1-C2-O5-C6 53°; C2-O5-C6-C7 92°; C6-C7-C8-C9 -156°; O5-C6-C14-N15 167°, 0.008

**NS(=O)(=O)c1nnc2ccc(NO)cc2n1**

1: H17-N1-S2-O3 54°; N1-S2-C5-N6 17°; C10-C11-N12-O13 -163°; C11-N12-O13-H22 -119°, 0.000
2: H17-N1-S2-O3 180°; N1-S2-C5-N6 7°; C10-C11-N12-O13 163°; C11-N12-O13-H22 120°, 0.003
3: H17-N1-S2-O3 56°; N1-S2-C5-N6 30°; C10-C11-N12-O13 -32°; C11-N12-O13-H22 125°, 0.029
4: H17-N1-S2-O3 -136°; N1-S2-C5-N6 -179°; C10-C11-N12-O13 163°; C11-N12-O13-H22 121°, 0.122

**COC(=O)NNCCN(COC(=O)c1nnon1)C(C)=O**

1: C1-O2-C3-O4 -3°; O2-C3-N5-N6 175°; C3-N5-N6-C7 71°; N5-N6-C7-C8 -153°; N6-C7-C8-N9 74°; hydrogen bond N6-H···O21 2.08 Å, 0.000
2: C1-O2-C3-O4 -2°; O2-C3-N5-N6 166°; C3-N5-N6-C7 100°; N5-N6-C7-C8 -62°; N6-C7-C8-N9 -180°, 0.226
3: C1-O2-C3-O4 -2°; O2-C3-N5-N6 170°; C3-N5-N6-C7 81°; N5-N6-C7-C8 -171°; N6-C7-C8-N9 174°, 0.234
4: C1-O2-C3-O4 -1°; O2-C3-N5-N6 167°; C3-N5-N6-C7 -91°; N5-N6-C7-C8 137°; N6-C7-C8-N9 -60°, 0.234
5: C1-O2-C3-O4 1°; O2-C3-N5-N6 -169°; C3-N5-N6-C7 -84°; N5-N6-C7-C8 173°; N6-C7-C8-N9 180°, 0.249

**N#Cc1ccc(C(=O)O)s1**

1: C5-C6-C7-O8 0°; C6-C7-O9-H13 -180°, 0.000
2: C5-C6-C7-O8 -180°; C6-C7-O9-H13 180°, 0.002
3: C5-C6-C7-O8 -179°; C6-C7-O9-H13 0°, 0.267
4: C5-C6-C7-O8 -1°; C6-C7-O9-H13 0°, 0.300

**CC(C)(C)N1CC[C@@H](Cl)[C@@H]([C@@H](O)[C@@H]2O[C@@H]3C[C@@H]3CS2)C1**

1: C1-C2-N5-C6 -70°; C8-C10-C11-O12 -171°; C10-C11-O12-H37 175°; C10-C11-C13-O14 -53°, 0.000
2: C1-C2-N5-C6 176°; C8-C10-C11-O12 -169°; C10-C11-O12-H37 73°; C10-C11-C13-O14 -65°, 0.090
3: C1-C2-N5-C6 180°; C8-C10-C11-O12 176°; C10-C11-O12-H37 165°; C10-C11-C13-O14 -161°; hydrogen bond O12-H···O14 1.98 Å, 0.118
4: C1-C2-N5-C6 55°; C8-C10-C11-O12 171°; C10-C11-O12-H37 60°; C10-C11-C13-O14 59°, 0.137
5: C1-C2-N5-C6 54°; C8-C10-C11-O12 -57°; C10-C11-O12-H37 172°; C10-C11-C13-O14 -172°; hydrogen bond O12-H···O14 2.06 Å, 0.139

**CC(C)(C)N1CC[C@@H](Cl)[C@@H]([C@H](O)[C@H]2O[C@@H]3C[C@@H]3CS2)C1**

1: C1-C2-N5-C6 -69°; C8-C10-C11-O12 -56°; C10-C11-O12-H37 -150°; C10-C11-C13-O14 156°; hydrogen bond O12-H···O14 1.99 Å, 0.000
2: C1-C2-N5-C6 -65°; C8-C10-C11-O12 83°; C10-C11-O12-H37 -60°; C10-C11-C13-O14 179°, 0.003
3: C1-C2-N5-C6 59°; C8-C10-C11-O12 -59°; C10-C11-O12-H37 -63°; C10-C11-C13-O14 50°, 0.071
4: C1-C2-N5-C6 170°; C8-C10-C11-O12 -41°; C10-C11-O12-H37 79°; C10-C11-C13-O14 147°, 0.117
5: C1-C2-N5-C6 -172°; C8-C10-C11-O12 55°; C10-C11-O12-H37 41°; C10-C11-C13-O14 -169°; hydrogen bond O12-H···N5 1.91 Å, 0.150